Bonds broken and formed, calculated (isolated molecules, 298.15 K, bond dissociation enthalpies in kJ/mol, ±2 kJ/mol):

NCC1CCCCC1Cl + C (methane) → CC1(Cl)CCCCC1CN + [H][H] (hydrogen): ΔH 46.5 kJ/mol
  broken: C-H in NCC1CCCCC1Cl 405.9, C-H in C (methane) 438.0
  formed: C-C in CC1(Cl)CCCCC1CN 362.0, H-H in [H][H] (hydrogen) 435.4

O=C(O)C1CCCCC1C(=O)O + CCl (chloromethane) → COC(=O)C1CCCCC1C(=O)O + Cl (hydrogen chloride): ΔH 9.5 kJ/mol
  broken: O-H in O=C(O)C1CCCCC1C(=O)O 461.3, C-Cl in CCl (chloromethane) 349.7
  formed: O-C in COC(=O)C1CCCCC1C(=O)O 370.4, H-Cl in Cl (hydrogen chloride) 431.1

O=C(O)C1CCCCC1CO + N (ammonia) → NC(=O)O + OCC1CCCCC1 (hydroxymethylcyclohexane): ΔH -12.6 kJ/mol
  broken: C-C in O=C(O)C1CCCCC1CO 388.9, N-H in N (ammonia) 448.6
  formed: C-N in NC(=O)O 435.2, C-H in OCC1CCCCC1 (hydroxymethylcyclohexane) 414.9